## Conformers, calculated (gas phase, atoms numbered as in the SMILES, hydrogens last, ±0.004 eV)

### C=C[C@H](S/C=C/C1CCC1)c1ccncc1

conformer: shape | relative energy (eV)
- 1: C1-C2-C3-S4 -113°; C2-C3-S4-C5 62°; C3-S4-C5-C6 136°; C5-C6-C7-C8 -126°; C2-C3-C11-C12 -119° | 0.000
- 2: C1-C2-C3-S4 -113°; C2-C3-S4-C5 63°; C3-S4-C5-C6 140°; C5-C6-C7-C8 132°; C2-C3-C11-C12 -117° | 0.000
- 3: C1-C2-C3-S4 -118°; C2-C3-S4-C5 -73°; C3-S4-C5-C6 134°; C5-C6-C7-C8 132°; C2-C3-C11-C12 177° | 0.027
- 4: C1-C2-C3-S4 5°; C2-C3-S4-C5 68°; C3-S4-C5-C6 -151°; C5-C6-C7-C8 -131°; C2-C3-C11-C12 -140° | 0.044
- 5: C1-C2-C3-S4 -113°; C2-C3-S4-C5 -176°; C3-S4-C5-C6 -135°; C5-C6-C7-C8 -137°; C2-C3-C11-C12 64° | 0.056

### C=C[C@H](S/C=C\C1CCC1)c1ccncc1

- 1: C1-C2-C3-S4 -10°; C2-C3-S4-C5 -68°; C3-S4-C5-C6 -106°; C5-C6-C7-C8 -125°; C2-C3-C11-C12 -147° | 0.000
- 2: C1-C2-C3-S4 -112°; C2-C3-S4-C5 -177°; C3-S4-C5-C6 -149°; C5-C6-C7-C8 -112°; C2-C3-C11-C12 70° | 0.023
- 3: C1-C2-C3-S4 -6°; C2-C3-S4-C5 -72°; C3-S4-C5-C6 -149°; C5-C6-C7-C8 141°; C2-C3-C11-C12 -154° | 0.041
- 4: C1-C2-C3-S4 6°; C2-C3-S4-C5 69°; C3-S4-C5-C6 171°; C5-C6-C7-C8 -137°; C2-C3-C11-C12 42° | 0.044
- 5: C1-C2-C3-S4 -110°; C2-C3-S4-C5 -174°; C3-S4-C5-C6 -154°; C5-C6-C7-C8 169°; C2-C3-C11-C12 -113° | 0.075

### NNC1(C(=O)C[C@H]2CCCCN2)CCCCCC1

- 1: H19-N1-N2-C3 84°; N1-N2-C3-C4 59°; N2-C3-C4-O5 -128°; C3-C4-C6-C7 -163°; C4-C6-C7-C8 69°; C6 on C7 equatorial | 0.000
- 2: H19-N1-N2-C3 142°; N1-N2-C3-C4 56°; N2-C3-C4-O5 -149°; C3-C4-C6-C7 155°; C4-C6-C7-C8 179°; C6 on C7 equatorial | 0.000
- 3: H19-N1-N2-C3 -83°; N1-N2-C3-C4 -63°; N2-C3-C4-O5 138°; C3-C4-C6-C7 -160°; C4-C6-C7-C8 68°; C6 on C7 axial | 0.069
- 4: H19-N1-N2-C3 85°; N1-N2-C3-C4 -61°; N2-C3-C4-O5 -16°; C3-C4-C6-C7 133°; C4-C6-C7-C8 165°; C6 on C7 axial | 0.071
- 5: H19-N1-N2-C3 147°; N1-N2-C3-C4 59°; N2-C3-C4-O5 -147°; C3-C4-C6-C7 180°; C4-C6-C7-C8 73°; C6 on C7 equatorial | 0.098

### C=C(C)CC(=O)OC(=O)CC(F)F

- 1: C1-C2-C4-C5 -118°; C2-C4-C5-O6 -130°; C4-C5-O7-C8 49°; C5-O7-C8-O9 14°; O7-C8-C10-C11 -49° | 0.000
- 2: C1-C2-C4-C5 -105°; C2-C4-C5-O6 -88°; C4-C5-O7-C8 -164°; C5-O7-C8-O9 -144°; O7-C8-C10-C11 149° | 0.013
- 3: C1-C2-C4-C5 -113°; C2-C4-C5-O6 5°; C4-C5-O7-C8 172°; C5-O7-C8-O9 146°; O7-C8-C10-C11 -148° | 0.019
- 4: C1-C2-C4-C5 -87°; C2-C4-C5-O6 108°; C4-C5-O7-C8 163°; C5-O7-C8-O9 145°; O7-C8-C10-C11 -146° | 0.025

### C[Si](C)(C)[C@]12CC[C@H](C(N)=O)CO[C@@H]1CC2

- 1: C1-Si2-C5-C6 -53°; C7-C8-C9-N10 127°; C8-C9-N10-H31 4° | 0.000
- 2: C1-Si2-C5-C6 -54°; C7-C8-C9-N10 -57°; C8-C9-N10-H31 9° | 0.054
- 3: C1-Si2-C5-C6 59°; C7-C8-C9-N10 129°; C8-C9-N10-H31 1° | 0.201
- 4: C1-Si2-C5-C6 -176°; C7-C8-C9-N10 -57°; C8-C9-N10-H31 174° | 0.287

### C[Si](C)(C)[C@]12CC[C@@H](C(N)=O)CO[C@H]1CC2

- 1: C1-Si2-C5-C6 65°; C7-C8-C9-N10 84°; C8-C9-N10-H31 -175°; hydrogen bond N10-H···O13 2.11 Å | 0.000
- 2: C1-Si2-C5-C6 176°; C7-C8-C9-N10 -123°; C8-C9-N10-H31 -177° | 0.112
- 3: C1-Si2-C5-C6 -56°; C7-C8-C9-N10 -9°; C8-C9-N10-H31 176° | 0.119
- 4: C1-Si2-C5-C6 -55°; C7-C8-C9-N10 -160°; C8-C9-N10-H31 -171° | 0.159
- 5: C1-Si2-C5-C6 81°; C7-C8-C9-N10 -139°; C8-C9-N10-H31 -173° | 0.178